Bonds broken and formed (computed, isolated molecules, 298.15 K, bond dissociation enthalpies in kJ/mol, from a machine-learned potential, ±2 kJ/mol)

NC1CCN(CO)CC1 + CCl -> CC(O)N1CCC(N)CC1 + Cl: ΔH -46.3 kJ/mol
  broken: C-H in NC1CCN(CO)CC1 396.4, C-Cl in CCl 349.7
  formed: C-C in CC(O)N1CCC(N)CC1 361.3, H-Cl in Cl 431.1

NC=CC=CC=O + OO -> NO + O=CC=CC=CO: ΔH -79.1 kJ/mol
  broken: N-C in NC=CC=CC=O 443.5, O-O in OO 209.5
  formed: N-O in NO 265.9, C-O in O=CC=CC=CO 466.2

Clc1ccccn1 + OO -> O + Oc1cccnc1Cl: ΔH -287.8 kJ/mol
  broken: H-C in Clc1ccccn1 479.0, O-O in OO 209.5
  formed: H-O in O 496.4, C-O in Oc1cccnc1Cl 479.9

Nc1nncs1 + CCl -> Cc1nnc(N)s1 + Cl: ΔH -53.4 kJ/mol
  broken: C-H in Nc1nncs1 473.6, C-Cl in CCl 349.7
  formed: C-C in Cc1nnc(N)s1 445.6, H-Cl in Cl 431.1

N#CCC1C=CC1 + Cl -> N#CCC1(Cl)C=CC1 + [H][H]: ΔH 55.7 kJ/mol
  broken: C-H in N#CCC1C=CC1 381.0, Cl-H in Cl 431.1
  formed: C-Cl in N#CCC1(Cl)C=CC1 321.0, H-H in [H][H] 435.4